Calculated positions (Å), relaxed molecules. Atoms in the order of the SMILES, hydrogens last

# COC(=O)C[C@@H](C(=O)O)c1ccc([N+](=O)[O-])cc1

Bonds of each atom but hydrogen, with their lengths:
C1: O2 1.434, H19 1.087, H20 1.083, H21 1.086
O2: C1 1.434, C3 1.337
C3: O2 1.337, O4 1.205, C5 1.507
O4: C3 1.205
C5: C3 1.507, C6 1.523, H22 1.089, H23 1.091
C6: C5 1.523, C7 1.514, C10 1.514, H24 1.088
C7: C6 1.514, O8 1.204, O9 1.341
O8: C7 1.204
O9: C7 1.341, H25 0.966
C10: C6 1.514, C11 1.397, C18 1.393
C11: C10 1.397, C12 1.386, H26 1.082
C12: C11 1.386, C13 1.387, H27 1.078
C13: C12 1.387, N14 1.469, C17 1.384
N14: C13 1.469, O15 1.222, O16 1.222
O15: N14 1.222
O16: N14 1.222
C17: C13 1.384, C18 1.389, H28 1.079
C18: C10 1.393, C17 1.389, H29 1.082

atom	x (Å)	y (Å)	z (Å)
C1	2.532	-3.110	3.216
O2	2.326	-2.009	2.321
C3	1.117	-1.979	1.751
O4	0.256	-2.798	1.951
C5	0.981	-0.801	0.821
C6	-0.433	-0.700	0.265
C7	-1.413	-0.451	1.392
O8	-1.150	0.127	2.415
O9	-2.639	-0.904	1.093
C10	-0.541	0.418	-0.750
C11	-0.432	1.752	-0.349
C12	-0.501	2.777	-1.280
C13	-0.673	2.447	-2.616
N14	-0.738	3.526	-3.610
O15	-0.652	4.675	-3.204
O16	-0.872	3.207	-4.782
C17	-0.786	1.136	-3.046
C18	-0.721	0.122	-2.099
H19	1.803	-3.079	4.022
H20	3.537	-2.986	3.601
H21	2.437	-4.051	2.682
H22	1.251	0.103	1.364
H23	1.699	-0.917	0.008
H24	-0.713	-1.638	-0.209
H25	-3.206	-0.682	1.843
H26	-0.304	1.988	0.699
H27	-0.423	3.813	-0.991
H28	-0.925	0.927	-4.095
H29	-0.815	-0.909	-2.413

# C=C[C@@H](O/C=C\OC)c1ccc([N+](=O)[O-])cc1

Bonds of each atom but hydrogen, with their lengths:
C1: C2 1.329, H18 1.081, H19 1.083
C2: C1 1.329, C3 1.498, H20 1.084
C3: C2 1.498, O4 1.426, C9 1.514, H21 1.090
O4: C3 1.426, C5 1.361
C5: O4 1.361, C6 1.336, H22 1.079
C6: C5 1.336, O7 1.365, H23 1.083
O7: C6 1.365, C8 1.421
C8: O7 1.421, H24 1.084, H25 1.092, H26 1.091
C9: C3 1.514, C10 1.396, C17 1.392
C10: C9 1.396, C11 1.386, H27 1.081
C11: C10 1.386, C12 1.389, H28 1.078
C12: C11 1.389, N13 1.467, C16 1.384
N13: C12 1.467, O14 1.222, O15 1.222
O14: N13 1.222
O15: N13 1.222
C16: C12 1.384, C17 1.389, H29 1.078
C17: C9 1.392, C16 1.389, H30 1.081

atom	x (Å)	y (Å)	z (Å)
C1	2.728	2.426	1.480
C2	2.195	1.988	0.344
C3	0.755	1.596	0.210
O4	0.242	2.367	-0.875
C5	-1.091	2.311	-1.145
C6	-2.100	1.749	-0.474
O7	-1.999	1.113	0.730
C8	-2.773	-0.078	0.779
C9	0.633	0.110	-0.052
C10	0.633	-0.775	1.027
C11	0.549	-2.143	0.821
C12	0.459	-2.609	-0.484
N13	0.356	-4.054	-0.714
O14	0.352	-4.786	0.265
O15	0.279	-4.440	-1.871
C16	0.460	-1.756	-1.574
C17	0.553	-0.388	-1.349
H18	3.777	2.676	1.548
H19	2.127	2.547	2.373
H20	2.797	1.873	-0.550
H21	0.216	1.838	1.126
H22	-1.324	2.847	-2.052
H23	-3.095	1.827	-0.895
H24	-2.716	-0.450	1.796
H25	-3.814	0.131	0.523
H26	-2.371	-0.823	0.090
H27	0.693	-0.388	2.035
H28	0.546	-2.844	1.640
H29	0.388	-2.163	-2.570
H30	0.548	0.298	-2.184

# C=CCC=C=CCN(C)C

Bonds of each atom but hydrogen, with their lengths:
C1: C2 1.331, H11 1.082, H12 1.080
C2: C1 1.331, C3 1.501, H13 1.085
C3: C2 1.501, C4 1.508, H14 1.090, H15 1.091
C4: C3 1.508, C5 1.309, H16 1.085
C5: C4 1.309, C6 1.308
C6: C5 1.308, C7 1.503, H17 1.083
C7: C6 1.503, N8 1.456, H18 1.092, H19 1.102
N8: C7 1.456, C9 1.453, C10 1.450
C9: N8 1.453, H20 1.102, H21 1.088, H22 1.089
C10: N8 1.450, H23 1.102, H24 1.090, H25 1.089

atom	x (Å)	y (Å)	z (Å)
C1	1.103	-2.058	-4.061
C2	0.865	-1.537	-2.859
C3	1.206	-0.129	-2.467
C4	-0.035	0.664	-2.141
C5	-0.289	1.173	-0.962
C6	-0.534	1.661	0.227
C7	-1.270	0.910	1.301
N8	-0.491	0.832	2.529
C9	0.679	-0.010	2.348
C10	-1.311	0.311	3.606
H11	1.583	-1.477	-4.837
H12	0.823	-3.073	-4.301
H13	0.374	-2.138	-2.101
H14	1.862	-0.131	-1.596
H15	1.743	0.351	-3.287
H16	-0.759	0.791	-2.939
H17	-0.198	2.660	0.478
H18	-2.195	1.441	1.535
H19	-1.545	-0.090	0.928
H20	0.405	-1.048	2.100
H21	1.299	0.382	1.545
H22	1.264	-0.019	3.267
H23	-1.671	-0.710	3.401
H24	-2.176	0.956	3.757
H25	-0.732	0.291	4.528